**Bond lengths and angles (computed, isolated molecules, atoms numbered as in the SMILES, hydrogens last)**

CCO[C@]12CCN[C@@]1(OC)S[C@@H](C(=O)OC)CC2

bond: length (Å)
C1-C2: 1.510
C2-O3: 1.415
O3-C4: 1.431
C4-C5: 1.530
C5-C6: 1.551
C6-N7: 1.478
N7-C8: 1.455
C8-O9: 1.384
O9-C10: 1.423
C8-S11: 1.838
S11-C12: 1.809
C12-C13: 1.509
C13=O14: 1.203
C13-O15: 1.343
O15-C16: 1.433
C12-C17: 1.528
C17-C18: 1.524
C8-C4: 1.551
C18-C4: 1.522

angle: value (degrees)
C1-C2-O3: 107.3
C2-O3-C4: 116.6
O3-C4-C5: 108.6
O3-C4-C8: 102.9
O3-C4-C18: 110.8
C5-C4-C8: 101.2
C5-C4-C18: 117.4
C8-C4-C18: 114.6
C4-C5-C6: 103.9
C5-C6-N7: 107.8
C6-N7-C8: 104.9
N7-C8-O9: 113.8
N7-C8-S11: 104.8
N7-C8-C4: 104.6

C[Si](C)(C)CCCOc1ccccc1

bond: length (Å)
C1-Si2: 1.868
Si2-C3: 1.869
Si2-C4: 1.869
Si2-C5: 1.878
C5-C6: 1.529
C6-C7: 1.511
C7-O8: 1.419
O8-C9: 1.360
C9:C10: 1.397
C10:C11: 1.384
C11:C12: 1.394
C12:C13: 1.386
C13:C14: 1.395
C14:C9: 1.392

angle: value (degrees)
C1-Si2-C3: 109.8
C1-Si2-C4: 109.7
C1-Si2-C5: 108.8
C3-Si2-C4: 109.6
C3-Si2-C5: 109.5
C4-Si2-C5: 109.5
Si2-C5-C6: 114.4
C5-C6-C7: 111.6
C6-C7-O8: 108.0
C7-O8-C9: 117.4
O8-C9-C10: 115.7
O8-C9-C14: 124.3
C10-C9-C14: 119.9
C9-C10-C11: 120.0

NC(=O)[C@H]1CC[C@H](N)C[C@@H]1O

bond: length (Å)
N1-C2: 1.356
C2=O3: 1.221
C2-C4: 1.519
C4-C5: 1.533
C5-C6: 1.524
C6-C7: 1.521
C7-N8: 1.460
C7-C9: 1.520
C9-C10: 1.515
C10-O11: 1.413
C10-C4: 1.527

angle: value (degrees)
N1-C2-O3: 121.5
N1-C2-C4: 115.6
O3-C2-C4: 122.9
C2-C4-C5: 111.9
C2-C4-C10: 110.3
C5-C4-C10: 110.3
C4-C5-C6: 110.7
C5-C6-C7: 111.4
C6-C7-N8: 109.3
C6-C7-C9: 110.1
N8-C7-C9: 109.4
C7-C9-C10: 111.5
C9-C10-O11: 107.9
C9-C10-C4: 110.4

NC(=O)[C@H]1CC[C@@H](N)C[C@H]1O

bond: length (Å)
N1-C2: 1.353
C2=O3: 1.220
C2-C4: 1.522
C4-C5: 1.531
C5-C6: 1.525
C6-C7: 1.526
C7-N8: 1.475
C7-C9: 1.529
C9-C10: 1.527
C10-O11: 1.427
C10-C4: 1.533

angle: value (degrees)
N1-C2-O3: 123.0
N1-C2-C4: 116.5
O3-C2-C4: 120.4
C2-C4-C5: 109.7
C2-C4-C10: 116.2
C5-C4-C10: 110.7
C4-C5-C6: 110.4
C5-C6-C7: 112.8
C6-C7-N8: 109.3
C6-C7-C9: 110.8
N8-C7-C9: 108.7
C7-C9-C10: 112.5
C9-C10-O11: 110.7
C9-C10-C4: 109.6

C=CO[C@H](/C=C\c1ccco1)CF

bond: length (Å)
C1=C2: 1.332
C2-O3: 1.360
O3-C4: 1.425
C4-C5: 1.495
C5=C6: 1.339
C6-C7: 1.449
C7:C8: 1.365
C8:C9: 1.428
C9:C10: 1.355
C10:O11: 1.356
C4-C12: 1.519
C12-F13: 1.384
O11:C7: 1.369

angle: value (degrees)
C1-C2-O3: 128.1
C2-O3-C4: 116.7
O3-C4-C5: 110.4
O3-C4-C12: 103.5
C5-C4-C12: 112.7
C4-C5-C6: 126.7
C5-C6-C7: 126.6
C6-C7-C8: 135.4
C6-C7-O11: 115.0
C8-C7-O11: 109.6
C7-C8-C9: 106.5
C8-C9-C10: 106.1
C9-C10-O11: 110.7
C10-O11-C7: 107.1

C=C(C)/C=C/N(C)COC

bond: length (Å)
C1=C2: 1.343
C2-C3: 1.502
C2-C4: 1.457
C4=C5: 1.348
C5-N6: 1.379
N6-C7: 1.444
N6-C8: 1.431
C8-O9: 1.411
O9-C10: 1.414

angle: value (degrees)
C1-C2-C3: 120.7
C1-C2-C4: 120.6
C3-C2-C4: 118.8
C2-C4-C5: 123.4
C4-C5-N6: 126.3
C5-N6-C7: 118.5
C5-N6-C8: 119.3
C7-N6-C8: 116.8
N6-C8-O9: 115.0
C8-O9-C10: 112.8